A relaxed molecule, calculated positions (Å). Atoms in the order of the SMILES, hydrogens last

# O=C(Br)CCCl

Bonds of each atom but hydrogen, with their lengths:
O1: C2 1.183
C2: O1 1.183, Br3 1.959, C4 1.503
Br3: C2 1.959
C4: C2 1.503, C5 1.516, H7 1.090, H8 1.090
C5: C4 1.516, Cl6 1.780, H9 1.085, H10 1.084
Cl6: C5 1.780

Angles: O1–C2–Br3 121°, O1–C2–C4 127°, Br3–C2–C4 112°, C2–C4–C5 111°, C4–C5–Cl6 109°

Positions:
O1 0.960 1.086 1.486
C2 0.413 0.049 1.325
Br3 0.234 -1.228 2.800
C4 -0.206 -0.465 0.056
C5 -0.056 0.543 -1.066
Cl6 -0.784 -0.113 -2.552
H7 0.271 -1.413 -0.193
H8 -1.254 -0.686 0.256
H9 -0.564 1.474 -0.836
H10 0.987 0.752 -1.277